Vibrations, calculated (isolated molecules, harmonic)

C#C[C@H]1CCC[C@@H]1C[C@H]1SCCC[C@H]1NC(=O)CC(C)C, C18H29NOS

Vibrational wavenumbers, cm⁻¹: 14, 17, 28, 38, 53, 56, 67, 78, 94, 112, 121, 150, 159, 197, 207, 228, 234, 247, 260, 283, 290, 315, 352, 379, 386, 413, 422, 437, 476, 483, 509, 524, 543, 573, 631, 638, 644, 646, 657, 681, 711, 760, 772, 835, 840, 851, 864, 877, 896, 920, 931, 935, 947, 951, 966, 983, 986, 1000, 1016, 1030, 1033, 1050, 1070, 1090, 1102, 1108, 1129, 1136, 1147, 1156, 1160, 1199, 1201, 1202, 1206, 1224, 1230, 1262, 1268, 1274, 1285, 1290, 1297, 1313, 1318, 1321, 1327, 1334, 1338, 1357, 1366, 1377, 1377, 1378, 1384, 1395, 1407, 1410, 1414, 1422, 1469, 1477, 1485, 1486, 1493, 1494, 1495, 1501, 1502, 1511, 1515, 1522, 1539, 1731, 2170, 3009, 3010, 3020, 3024, 3025, 3028, 3028, 3034, 3034, 3038, 3040, 3056, 3058, 3061, 3066, 3076, 3079, 3085, 3090, 3091, 3092, 3102, 3106, 3108, 3109, 3111, 3122, 3464, 3611
Zero-point energy: 277.7 kcal/mol
Entropy at 298.15 K (vibrations below 60 cm^-1 counted as 60): 670.2 J/(mol K)
Rotational constants (GHz): 0.418, 0.148, 0.124

C#C[C@H]1CCC[C@@H]1C[C@H]1SCCC[C@@H]1NC(=O)CC(C)C, C18H29NOS

Vibrational wavenumbers, cm⁻¹: 12, 28, 35, 44, 54, 61, 68, 74, 93, 114, 122, 138, 160, 202, 210, 227, 232, 250, 260, 295, 314, 343, 361, 370, 392, 401, 409, 420, 449, 452, 483, 512, 530, 551, 603, 629, 633, 642, 648, 701, 724, 746, 772, 827, 844, 849, 864, 887, 898, 905, 932, 934, 943, 952, 959, 983, 986, 998, 1021, 1036, 1048, 1061, 1084, 1095, 1102, 1114, 1129, 1134, 1139, 1156, 1166, 1196, 1204, 1207, 1221, 1225, 1245, 1260, 1268, 1272, 1274, 1284, 1304, 1319, 1322, 1329, 1332, 1336, 1340, 1347, 1370, 1376, 1384, 1388, 1390, 1401, 1406, 1408, 1422, 1425, 1470, 1470, 1483, 1485, 1492, 1494, 1494, 1500, 1501, 1511, 1517, 1521, 1544, 1732, 2165, 2990, 3004, 3008, 3020, 3020, 3022, 3025, 3032, 3032, 3034, 3056, 3060, 3060, 3068, 3069, 3076, 3077, 3083, 3093, 3099, 3099, 3102, 3105, 3110, 3113, 3115, 3125, 3459, 3634
Zero-point energy: 277.7 kcal/mol
Entropy at 298.15 K (vibrations below 60 cm^-1 counted as 60): 670.0 J/(mol K)
Rotational constants (GHz): 0.312, 0.222, 0.148